Geometry and vibrations, computed (gas phase, Å, at the energy minimum)

**CC(=O)CC[C@](N)(O)c1ccc(F)cc1, C11H14FNO2**

29
CC(=O)CC[C@](N)(O)c1ccc(F)cc1 C11H14FNO2
O -2.9495 0.8553 -1.2161
C -3.8983 -0.8706 0.1096
O -0.2337 0.6002 -1.8450
H -1.1276 0.9619 -1.9001
F 4.0164 -2.7703 1.1935
H -4.4321 -0.5143 0.9918
H 3.9264 -0.3315 2.0280
H -4.5978 -0.9816 -0.7126
H -2.0126 0.2007 1.6899
H 0.4290 3.0507 -1.1907
H 0.6415 -1.4944 -1.4786
H -3.4540 -1.8315 0.3655
H -1.1025 -0.7716 0.5704
H 2.2479 -3.2124 -0.6311
C -2.8321 0.1269 -0.2501
N 1.0769 2.3460 -0.8610
H -1.2783 2.2278 0.1177
H -0.1729 1.6138 1.3364
C 3.1972 -0.5705 1.2683
C 1.3668 0.0502 -0.1932
H 1.7746 2.2191 -1.5838
C 1.3498 -1.2451 -0.7037
C 2.2992 0.3763 0.7937
C -1.6313 0.1821 0.6661
C 2.2446 -2.2059 -0.2399
C 0.3693 1.0975 -0.6604
H 2.3281 1.3856 1.1786
C -0.6941 1.3538 0.4171
C 3.1494 -1.8483 0.7396

Harmonic vibrations (cm^-1): 32, 42, 56, 81, 103, 153, 180, 202, 245, 272, 305, 325, 345, 385, 403, 428, 445, 459, 492, 522, 532, 577, 592, 621, 643, 680, 739, 775, 814, 836, 842, 860, 881, 909, 960, 972, 991, 1005, 1034, 1042, 1076, 1103, 1130, 1143, 1174, 1192, 1216, 1242, 1261, 1275, 1282, 1317, 1326, 1378, 1392, 1410, 1436, 1450, 1461, 1473, 1482, 1488, 1550, 1642, 1655, 1664, 1762, 3030, 3042, 3046, 3070, 3112, 3118, 3166, 3199, 3208, 3216, 3225, 3494, 3582, 3720
Zero-point energy: 148.7 kcal/mol
Entropy at 298.15 K (vibrations below 60 cm^-1 counted as 60): 503.9 J/(mol K)
Rotational constants (GHz): 1.074, 0.329, 0.288

**CC(=O)N[C@](N)(O)CCC(=O)O, C6H12N2O4**

24
CC(=O)N[C@](N)(O)CCC(=O)O C6H12N2O4
O -0.6081 1.9462 -1.3882
H 0.9684 2.5777 0.5443
H 2.6208 -1.0965 -0.3939
H 1.9938 1.1822 -0.9173
C -2.5870 -1.7131 -0.2284
C -0.0717 1.1339 -0.3797
H -0.9951 1.3382 -2.0393
O -1.6675 -0.4503 -2.0362
H 2.7154 0.3576 2.7152
C -1.7391 -0.6208 -0.8224
H -0.5828 2.4525 1.0340
H 1.0192 0.1024 -1.9021
H -0.9885 -0.1447 1.0152
C 1.7007 -0.5183 1.4230
O 0.8929 -0.9025 2.2322
H -2.1930 -2.6722 -0.5586
H -2.6077 -1.6872 0.8579
C 1.6352 -0.7789 -0.0560
H 0.9394 -1.6007 -0.2046
C 1.2001 0.4356 -0.8820
N 0.2391 1.9177 0.7793
H -3.5972 -1.6170 -0.6178
O 2.7883 0.1940 1.7665
N -1.0754 0.1643 0.0590

Harmonic vibrations (cm^-1): 8, 50, 75, 90, 100, 126, 193, 225, 253, 309, 351, 388, 392, 434, 459, 515, 543, 573, 590, 615, 636, 654, 684, 740, 818, 828, 898, 936, 977, 992, 1027, 1042, 1063, 1071, 1128, 1147, 1186, 1248, 1258, 1296, 1338, 1356, 1375, 1407, 1418, 1450, 1480, 1480, 1493, 1496, 1556, 1665, 1718, 1804, 3061, 3067, 3077, 3122, 3138, 3144, 3156, 3505, 3593, 3594, 3642, 3772
Zero-point energy: 124.1 kcal/mol
Entropy at 298.15 K (vibrations below 60 cm^-1 counted as 60): 471.5 J/(mol K)
Rotational constants (GHz): 1.378, 0.702, 0.578

**CC(=O)N[C@](N)(O)Cc1cccs1, C8H12N2O2S**

25
CC(=O)N[C@](N)(O)Cc1cccs1 C8H12N2O2S
H -1.8158 -1.3253 2.3764
H 1.0937 -0.0369 -2.7907
C -1.0160 0.7247 1.0185
C 1.2477 1.7585 0.4499
N -1.3302 -1.6291 1.5428
C 2.8776 0.6704 1.6763
H 0.8350 -1.7704 -2.5384
S 1.4388 -0.1306 2.1512
C 2.6317 1.6516 0.7609
H -1.3666 1.4747 0.3112
H 3.4016 2.2711 0.3279
O -1.5833 0.3809 -2.0714
H 0.8326 2.4724 -0.2468
C 0.4680 0.8632 1.1309
C -0.7291 -0.4586 -1.8069
N -0.6999 -1.1048 -0.6149
H 0.1240 -1.6290 -0.3721
H -0.0881 -0.8915 -3.7811
C -1.5022 -0.6458 0.5164
H -1.5163 0.9171 1.9697
H -1.7679 -2.4908 1.2389
O -2.8491 -0.5628 0.1363
H 3.8253 0.3675 2.0886
H -2.8597 -0.0457 -0.6853
C 0.3481 -0.8309 -2.7884

Harmonic vibrations (cm^-1): 26, 34, 52, 80, 116, 124, 216, 260, 267, 308, 316, 367, 389, 430, 488, 504, 522, 571, 578, 617, 653, 658, 684, 710, 712, 767, 839, 860, 870, 896, 915, 942, 978, 1016, 1054, 1061, 1064, 1096, 1124, 1139, 1192, 1238, 1280, 1284, 1336, 1358, 1400, 1404, 1445, 1474, 1479, 1484, 1495, 1544, 1577, 1665, 1723, 3052, 3057, 3116, 3136, 3161, 3203, 3223, 3252, 3504, 3591, 3627, 3650
Zero-point energy: 126.2 kcal/mol
Entropy at 298.15 K (vibrations below 60 cm^-1 counted as 60): 479.9 J/(mol K)
Rotational constants (GHz): 1.060, 0.560, 0.448

**CC(=O)NC[C@](N)(O)C#N, C5H9N3O2**

19
CC(=O)NC[C@](N)(O)C#N C5H9N3O2
N -0.2035 -0.1086 1.0286
H -2.0498 0.3646 0.2316
H -2.0055 -0.1863 -2.5750
H 1.2208 -0.3141 3.1457
O 1.1318 -1.7140 0.1867
H 2.6272 -0.2824 2.0682
H 0.7808 -0.7901 -1.3083
C -1.1330 -0.1276 -0.0790
C -0.6203 0.5720 -1.3482
H -1.4307 1.2514 -3.0636
H 2.0056 -1.8273 2.6359
H -1.3526 -1.1629 -0.3434
C -0.1532 1.9330 -0.9609
O 0.4405 -0.1300 -1.9402
C 0.8664 -0.9336 1.0954
N -1.7332 0.7335 -2.2483
H -0.3272 0.5817 1.7464
C 1.7203 -0.8261 2.3271
N 0.2155 2.9669 -0.5985

Harmonic vibrations (cm^-1): 28, 52, 76, 154, 178, 193, 248, 262, 305, 347, 423, 426, 460, 493, 575, 604, 628, 644, 713, 730, 853, 900, 960, 1009, 1051, 1065, 1128, 1165, 1200, 1292, 1311, 1340, 1395, 1411, 1470, 1478, 1487, 1496, 1570, 1671, 1721, 2288, 3062, 3068, 3142, 3149, 3163, 3499, 3535, 3584, 3659
Zero-point energy: 95.3 kcal/mol
Entropy at 298.15 K (vibrations below 60 cm^-1 counted as 60): 430.8 J/(mol K)
Rotational constants (GHz): 2.199, 0.930, 0.803

**CC(=O)NC[C@](N)(O)C1CCC1, C8H16N2O2**

28
CC(=O)NC[C@](N)(O)C1CCC1 C8H16N2O2
C 0.1486 -1.8334 -2.2083
C -1.3562 1.8978 0.6394
H 0.1663 -1.9682 0.4552
H 0.2563 -1.5707 -3.2578
N 2.3284 -0.6995 1.3426
H 1.0101 1.7069 -0.0829
H -3.4831 1.5084 0.8761
C 1.2003 -0.0985 0.6623
H 0.1566 -0.3818 2.5033
N -1.0791 0.7714 1.3268
H 2.8639 0.0365 1.7889
H 1.9313 -2.7217 -1.1238
H -0.3059 0.2245 -1.6247
C 0.2579 0.4070 1.7627
H 2.1188 -1.0423 -1.6944
H -2.9454 1.9308 -0.7591
O -0.4792 2.6802 0.2863
C -0.4906 -0.7885 -1.2694
C 0.5503 -1.1785 -0.1942
C -2.8037 2.1337 0.3014
O 1.6453 0.9751 -0.1514
H 0.7206 1.2741 2.2383
H -3.0328 3.1809 0.4758
H -0.3536 -2.7967 -2.1316
C 1.4137 -1.7861 -1.3247
H -1.8368 0.1508 1.5409
H 2.9437 -1.1066 0.6486
H -1.5455 -0.9055 -1.0265

Harmonic vibrations (cm^-1): 22, 56, 72, 89, 132, 180, 188, 241, 256, 268, 288, 335, 372, 416, 446, 468, 549, 584, 599, 629, 636, 697, 747, 789, 842, 890, 910, 924, 945, 967, 978, 1005, 1031, 1041, 1063, 1064, 1118, 1129, 1170, 1204, 1217, 1258, 1263, 1266, 1273, 1289, 1296, 1309, 1338, 1371, 1407, 1414, 1467, 1477, 1478, 1481, 1489, 1496, 1517, 1571, 1668, 1720, 3052, 3053, 3057, 3058, 3063, 3068, 3112, 3121, 3134, 3135, 3137, 3158, 3490, 3569, 3601, 3666
Zero-point energy: 154.2 kcal/mol
Entropy at 298.15 K (vibrations below 60 cm^-1 counted as 60): 471.3 J/(mol K)
Rotational constants (GHz): 1.345, 0.712, 0.567